Calculated enthalpies of isomers of C12H20N6O4 (isolated molecules, 298.15 K, ±4 kJ/mol)

isomer	enthalpy above the lowest of these (kJ/mol)
CCO/C=C\[C@@H]1C[C@@H]([C@@H](/C=N/O)c2nnno2)O[C@H]1CNN	304.7
CCOCOc1cc(C(=O)N[C@@H]2CCO[C@@H](NN)C2)nnn1	19.2
CC/C(=N\O)n1cnc([C@@](C(C)=O)(N(C)C)[C@@](N)(O)C=O)n1	0.0